**Computed conformers of C=CN1CCN(SC)CC1 (gas phase, atoms numbered as in the SMILES, hydrogens last, ±0.004 eV)**

conformer: shape | relative energy (eV)
- 1: C1-C2-N3-C4 9°; C5-N6-S7-C8 -65° | 0.000
- 2: C1-C2-N3-C4 -143°; C5-N6-S7-C8 119° | 0.048
- 3: C1-C2-N3-C4 -9°; C5-N6-S7-C8 119° | 0.086
- 4: C1-C2-N3-C4 12°; C5-N6-S7-C8 -122° | 0.113